Calculated conformers (isolated molecules, atoms numbered as in the SMILES, hydrogens last, machine-learned potential, ±0.004 eV)

**NCc1ccc2ccc(CN)nc2c1**

conformer,shape,relative energy (eV)
1,H15-N1-C2-C3 175°; N1-C2-C3-C4 -51°; C8-C9-C10-N11 180°; C9-C10-N11-H25 -55°,0.000
2,H15-N1-C2-C3 66°; N1-C2-C3-C4 51°; C8-C9-C10-N11 -158°; C9-C10-N11-H25 66°,0.001
3,H15-N1-C2-C3 -57°; N1-C2-C3-C4 -75°; C8-C9-C10-N11 -179°; C9-C10-N11-H25 57°,0.013
4,H15-N1-C2-C3 176°; N1-C2-C3-C4 -47°; C8-C9-C10-N11 -47°; C9-C10-N11-H25 -69°,0.021
5,H15-N1-C2-C3 -61°; N1-C2-C3-C4 72°; C8-C9-C10-N11 -40°; C9-C10-N11-H25 170°,0.029

**COC(=O)C[C@H](N)c1ccc(C#N)cc1**

conformer,shape,relative energy (eV)
1,C1-O2-C3-O4 0°; O2-C3-C5-C6 178°; C3-C5-C6-N7 -64°; C5-C6-N7-H22 -177°; C5-C6-C8-C9 84°; hydrogen bond N7-H···O4 2.28 Å,0.000
2,C1-O2-C3-O4 0°; O2-C3-C5-C6 -144°; C3-C5-C6-N7 -175°; C5-C6-N7-H22 179°; C5-C6-C8-C9 -99°,0.049
3,C1-O2-C3-O4 1°; O2-C3-C5-C6 -153°; C3-C5-C6-N7 -170°; C5-C6-N7-H22 -62°; C5-C6-C8-C9 -107°,0.089
4,C1-O2-C3-O4 2°; O2-C3-C5-C6 117°; C3-C5-C6-N7 68°; C5-C6-N7-H22 75°; C5-C6-C8-C9 111°; hydrogen bond N7-H···O4 2.22 Å,0.091

**CC(=O)CC(=O)/C=C/CC(=O)O**

conformer,shape,relative energy (eV)
1,C1-C2-C4-C5 79°; C2-C4-C5-O6 -93°; C4-C5-C7-C8 -6°; C7-C8-C9-C10 -128°; C8-C9-C10-O11 -4°,0.000
2,C1-C2-C4-C5 79°; C2-C4-C5-O6 -94°; C4-C5-C7-C8 -6°; C7-C8-C9-C10 -121°; C8-C9-C10-O11 133°,0.029
3,C1-C2-C4-C5 51°; C2-C4-C5-O6 -109°; C4-C5-C7-C8 -4°; C7-C8-C9-C10 118°; C8-C9-C10-O11 -7°,0.045
4,C1-C2-C4-C5 73°; C2-C4-C5-O6 0°; C4-C5-C7-C8 -1°; C7-C8-C9-C10 -133°; C8-C9-C10-O11 -9°,0.055